Effects of one substituent (calculated, isolated molecules, 298.15 K, machine-learned potential, ±0.5 kcal/mol):

**Bond dissociation enthalpy**

| substituent | molecule | product | bond dissociation enthalpy (kcal/mol) |
| --- | --- | --- | --- |
| methoxy | COCC#CCC(C)=O | CO[CH]C#CCC(C)=O + [H] | 83.9 |
| methoxycarbonyl | COC(=O)CC#CCC(C)=O | COC(=O)[CH]C#CCC(C)=O + [H] | 85.0 |
| cyclopropyl | CC(=O)CC#CCC1CC1 | CC(=O)CC#C[CH]C1CC1 + [H] | 86.1 |
| carbamoyl | CC(=O)CC#CCC(N)=O | CC(=O)CC#C[CH]C(N)=O + [H] | 86.7 |
| methyl | CCC#CCC(C)=O | C[CH]C#CCC(C)=O + [H] | 88.4 |

| substituent | molecule | product | bond dissociation enthalpy (kcal/mol) |
| --- | --- | --- | --- |
| bromo | BrCCCOc1ccccc1 | [CH2]CBr + [CH2]Oc1ccccc1 | 86.6 |
| tert-butyl | CC(C)(C)CCCOc1ccccc1 | [CH2]CC(C)(C)C + [CH2]Oc1ccccc1 | 87.6 |
| H | CCCOc1ccccc1 | [CH2]C + [CH2]Oc1ccccc1 | 87.8 |
| amino | NCCCOc1ccccc1 | [CH2]CN + [CH2]Oc1ccccc1 | 88.5 |
| hydroxy | OCCCOc1ccccc1 | [CH2]CO + [CH2]Oc1ccccc1 | 89.4 |

**Proton affinity**

| substituent | molecule | product | proton affinity (kcal/mol) |
| --- | --- | --- | --- |
| bromo | BrCSSCBr | BrCS[SH+]CBr | 183.5 |
| cyanomethyl | N#CCCSSCBr | N#CCC[SH+]SCBr | 185.4 |
| chloromethyl | ClCCSSCBr | ClCC[SH+]SCBr | 189.5 |
| acetoxy | CC(=O)OCSSCBr | CC(=O)OC[SH+]SCBr | 189.7 |
| propynyl | CC#CCSSCBr | CC#CC[SH+]SCBr | 191.9 |